# Conformers, calculated (isolated molecules, atoms numbered as in the SMILES, hydrogens last, ±0.4 kJ/mol)

## C=C(/N=C(/OC)c1oncc1C(C)=O)c1nnn[nH]1

conformer	shape	energy above the lowest (kJ/mol)
1	C1-C2-N3-C4 -71°; N3-C4-O5-C6 1°; N3-C4-C7-O8 92°; C10-C11-C12-C13 3°; C1-C2-C15-N16 -19°; hydrogen bond N19-H···O14 2.05 Å	0.0
2	C1-C2-N3-C4 -137°; N3-C4-O5-C6 5°; N3-C4-C7-O8 53°; C10-C11-C12-C13 -166°; C1-C2-C15-N16 -140°	10.7
3	C1-C2-N3-C4 60°; N3-C4-O5-C6 7°; N3-C4-C7-O8 70°; C10-C11-C12-C13 11°; C1-C2-C15-N16 -5°	12.4

## C=C(/N=C(\OC)c1oncc1C(C)=O)c1nnn[nH]1

conformer	shape	energy above the lowest (kJ/mol)
1	C1-C2-N3-C4 86°; N3-C4-O5-C6 7°; N3-C4-C7-O8 129°; C10-C11-C12-C13 -13°; C1-C2-C15-N16 -11°; hydrogen bond N19-H···O14 1.86 Å	0.0
2	C1-C2-N3-C4 115°; N3-C4-O5-C6 170°; N3-C4-C7-O8 100°; C10-C11-C12-C13 -10°; C1-C2-C15-N16 -7°; hydrogen bond N19-H···O14 1.90 Å	0.1
3	C1-C2-N3-C4 132°; N3-C4-O5-C6 148°; N3-C4-C7-O8 129°; C10-C11-C12-C13 179°; C1-C2-C15-N16 159°	10.5
4	C1-C2-N3-C4 31°; N3-C4-O5-C6 173°; N3-C4-C7-O8 -69°; C10-C11-C12-C13 7°; C1-C2-C15-N16 -6°	13.1
5	C1-C2-N3-C4 53°; N3-C4-O5-C6 37°; N3-C4-C7-O8 44°; C10-C11-C12-C13 20°; C1-C2-C15-N16 -16°	16.2

## C=C(/N=C/[C@@H]1NC[C@@H]2OCC[C@@H]12)n1ncnn1

conformer	shape	energy above the lowest (kJ/mol)
1	C1-C2-N3-C4 -58°; N3-C4-C5-N6 -136°; C1-C2-N13-N14 -16°	0.0
2	C1-C2-N3-C4 -169°; N3-C4-C5-N6 -132°; C1-C2-N13-N14 -127°	1.7
3	C1-C2-N3-C4 166°; N3-C4-C5-N6 7°; C1-C2-N13-N14 126°; hydrogen bond N6-H···N3 2.23 Å	2.1
4	C1-C2-N3-C4 -167°; N3-C4-C5-N6 -129°; C1-C2-N13-N14 47°	2.5
5	C1-C2-N3-C4 -174°; N3-C4-C5-N6 8°; C1-C2-N13-N14 44°; hydrogen bond N6-H···N3 2.22 Å	3.8

## C=C(/N=C/[C@@H]1NC[C@@H]2OCC[C@H]12)n1ncnn1

conformer	shape	energy above the lowest (kJ/mol)
1	C1-C2-N3-C4 59°; N3-C4-C5-N6 21°; C1-C2-N13-N14 18°	0.0
2	C1-C2-N3-C4 165°; N3-C4-C5-N6 15°; C1-C2-N13-N14 -39°	2.8
3	C1-C2-N3-C4 -165°; N3-C4-C5-N6 -132°; C1-C2-N13-N14 41°	5.6
4	C1-C2-N3-C4 -166°; N3-C4-C5-N6 174°; C1-C2-N13-N14 -128°	6.0
5	C1-C2-N3-C4 164°; N3-C4-C5-N6 -3°; C1-C2-N13-N14 -38°	7.9

## C=C(/N=C/[C@@H]1NC[C@H]2OCC[C@@H]12)n1ncnn1

conformer	shape	energy above the lowest (kJ/mol)
1	C1-C2-N3-C4 55°; N3-C4-C5-N6 -134°; C1-C2-N13-N14 16°	0.0
2	C1-C2-N3-C4 -171°; N3-C4-C5-N6 -6°; C1-C2-N13-N14 -123°	0.7
3	C1-C2-N3-C4 169°; N3-C4-C5-N6 -6°; C1-C2-N13-N14 -41°	1.0
4	C1-C2-N3-C4 -171°; N3-C4-C5-N6 -5°; C1-C2-N13-N14 45°	1.6
5	C1-C2-N3-C4 125°; N3-C4-C5-N6 -6°; C1-C2-N13-N14 -1°	5.1

## C=C(/N=C/[C@@H]1S[C@@H]2CCCCC[C@@H]2c2ccncc21)[C@@]1(OC)CN1

conformer	shape	energy above the lowest (kJ/mol)
1	C1-C2-N3-C4 -52°; N3-C4-C5-S6 -111°; C1-C2-C20-O21 -6°; C2-C20-O21-C22 -84°	0.0
2	C1-C2-N3-C4 -51°; N3-C4-C5-S6 111°; C1-C2-C20-O21 -5°; C2-C20-O21-C22 -84°; hydrogen bond N24-H···N3 2.29 Å	7.6
3	C1-C2-N3-C4 49°; N3-C4-C5-S6 -112°; C1-C2-C20-O21 2°; C2-C20-O21-C22 85°	9.2
4	C1-C2-N3-C4 172°; N3-C4-C5-S6 -115°; C1-C2-C20-O21 124°; C2-C20-O21-C22 -56°	10.9
5	C1-C2-N3-C4 -171°; N3-C4-C5-S6 -111°; C1-C2-C20-O21 -120°; C2-C20-O21-C22 63°	11.6